## Vibrations (calculated, gas phase, harmonic)

### CC(C)/C=N/C(=O)CC1CCC1, C10H17NO

Harmonic vibrations (cm^-1): 25, 29, 65, 72, 114, 137, 146, 191, 218, 242, 257, 320, 332, 370, 413, 482, 562, 594, 638, 710, 776, 802, 833, 882, 907, 917, 932, 938, 965, 973, 975, 989, 1000, 1063, 1114, 1126, 1145, 1162, 1171, 1204, 1216, 1226, 1258, 1259, 1269, 1278, 1296, 1318, 1347, 1379, 1396, 1408, 1419, 1429, 1457, 1484, 1491, 1491, 1496, 1510, 1517, 1519, 1705, 1762, 3011, 3029, 3034, 3037, 3045, 3046, 3051, 3064, 3069, 3082, 3113, 3114, 3121, 3123, 3124, 3132, 3134
Zero-point energy: 6.946 eV
Entropy at 298.15 K (vibrations below 60 cm^-1 counted as 60): 485.2 J/(mol K)
Rotational constants (GHz): 2.629, 0.337, 0.324

### CC(C)/C=N\C(=O)CC1CCC1, C10H17NO

Harmonic vibrations (cm^-1): 24, 47, 63, 77, 113, 136, 148, 201, 222, 242, 314, 329, 364, 388, 408, 476, 521, 609, 692, 729, 781, 804, 812, 871, 901, 917, 935, 941, 948, 953, 973, 988, 989, 1070, 1092, 1127, 1138, 1192, 1200, 1206, 1209, 1250, 1259, 1265, 1273, 1278, 1297, 1325, 1344, 1345, 1389, 1401, 1417, 1427, 1472, 1483, 1491, 1494, 1498, 1510, 1517, 1520, 1720, 1753, 3030, 3033, 3048, 3050, 3056, 3060, 3068, 3071, 3083, 3105, 3111, 3112, 3116, 3116, 3119, 3130, 3134
Zero-point energy: 6.963 eV
Entropy at 298.15 K (vibrations below 60 cm^-1 counted as 60): 480.5 J/(mol K)
Rotational constants (GHz): 1.321, 0.618, 0.497

### CC(C)/C=N/C(=O)CN(C)C, C8H16N2O

Harmonic vibrations (cm^-1): 31, 34, 84, 105, 128, 151, 182, 220, 227, 241, 253, 268, 322, 360, 379, 412, 423, 472, 580, 603, 725, 835, 859, 894, 933, 959, 981, 983, 1002, 1078, 1090, 1120, 1123, 1162, 1164, 1194, 1196, 1220, 1320, 1335, 1361, 1377, 1384, 1400, 1407, 1428, 1442, 1442, 1474, 1487, 1492, 1496, 1498, 1511, 1516, 1521, 1535, 1699, 1767, 2995, 3005, 3009, 3028, 3034, 3037, 3047, 3073, 3074, 3079, 3110, 3112, 3112, 3121, 3124, 3135
Zero-point energy: 6.446 eV
Entropy at 298.15 K (vibrations below 60 cm^-1 counted as 60): 476.6 J/(mol K)
Rotational constants (GHz): 2.668, 0.441, 0.428

### CC(C)/C=N\C(=O)CN(C)C, C8H16N2O

Harmonic vibrations (cm^-1): 39, 45, 62, 86, 119, 160, 190, 224, 243, 254, 274, 330, 355, 366, 371, 417, 430, 483, 543, 687, 747, 822, 873, 896, 933, 947, 952, 986, 1010, 1064, 1072, 1124, 1137, 1150, 1192, 1201, 1207, 1247, 1306, 1308, 1334, 1342, 1386, 1398, 1416, 1429, 1446, 1470, 1491, 1493, 1493, 1500, 1506, 1508, 1510, 1519, 1522, 1735, 1758, 2951, 2956, 2983, 3031, 3033, 3072, 3078, 3081, 3088, 3105, 3107, 3114, 3125, 3126, 3126, 3132
Zero-point energy: 6.461 eV
Entropy at 298.15 K (vibrations below 60 cm^-1 counted as 60): 474.6 J/(mol K)
Rotational constants (GHz): 1.426, 0.796, 0.651